Calculated binding of pairs of molecules (gas phase, best geometry found, against the relaxed molecules far apart, ±0.4 kJ/mol):

pair	binding energy (kJ/mol)	closest contact
N=C[SiH3] with toluene, Cc1ccccc1	17	H···C 2.69 Å
CP(C)[C@@H]1C=N1 with furan, c1ccoc1	17	H···H 2.59 Å
CC[C@@H](N)Br with pyridine, c1ccncc1	32	H···N 2.08 Å
fluoroform, FC(F)F with indole, c1ccc2[nH]ccc2c1	21	H···C 2.70 Å
S=CS with methane, C	5	H···H 2.93 Å
ethylene oxide, C1CO1 with sulfur dioxide, O=S=O	29	H···O 2.49 Å